# Computed weakest bonds (gas phase, 298.15 K, ±2 kJ/mol)

| molecule | weakest bond | bond dissociation enthalpy (kJ/mol) |
| --- | --- | --- |
| CC(C)(C)C1COC(C(=O)OO)C1 | O-O | 190.7 |